**Conformers (computed, isolated molecules, atoms numbered as in the SMILES, hydrogens last, ±0.1 kcal/mol)**

O=C(O)[C@H](Cc1ccc(Cl)cc1)c1ccco1:

conformer: shape | ΔE (kcal/mol)
1: O1-C2-O3-H18 1°; O1-C2-C4-C5 6°; C2-C4-C5-C6 175°; C4-C5-C6-C7 -90°; C2-C4-C13-C14 -121° | 0.00
2: O1-C2-O3-H18 1°; O1-C2-C4-C5 43°; C2-C4-C5-C6 67°; C4-C5-C6-C7 -94°; C2-C4-C13-C14 32° | 0.15
3: O1-C2-O3-H18 2°; O1-C2-C4-C5 29°; C2-C4-C5-C6 69°; C4-C5-C6-C7 85°; C2-C4-C13-C14 -108° | 0.51
4: O1-C2-O3-H18 2°; O1-C2-C4-C5 39°; C2-C4-C5-C6 -177°; C4-C5-C6-C7 -85°; C2-C4-C13-C14 43° | 0.61
5: O1-C2-O3-H18 1°; O1-C2-C4-C5 -9°; C2-C4-C5-C6 -78°; C4-C5-C6-C7 -88°; C2-C4-C13-C14 -141° | 1.18

C=CC[C@H](C=C)C[C@H](C=C)SC:

1: C1-C2-C3-C4 123°; C2-C3-C4-C5 -63°; C3-C4-C5-C6 125°; C3-C4-C7-C8 -175°; C4-C7-C8-C9 -176° | 0.00
2: C1-C2-C3-C4 -117°; C2-C3-C4-C5 -171°; C3-C4-C5-C6 122°; C3-C4-C7-C8 -173°; C4-C7-C8-C9 -177° | 0.64
3: C1-C2-C3-C4 -111°; C2-C3-C4-C5 -56°; C3-C4-C5-C6 -106°; C3-C4-C7-C8 -170°; C4-C7-C8-C9 -172° | 0.94
4: C1-C2-C3-C4 -119°; C2-C3-C4-C5 -65°; C3-C4-C5-C6 122°; C3-C4-C7-C8 -176°; C4-C7-C8-C9 -178° | 1.15
5: C1-C2-C3-C4 122°; C2-C3-C4-C5 -63°; C3-C4-C5-C6 124°; C3-C4-C7-C8 -179°; C4-C7-C8-C9 -172° | 1.81

CC(=O)O/C=C/C=C\C=C/[C@H]1CO1:

1: C1-C2-O4-C5 179°; C2-O4-C5-C6 178°; C5-C6-C7-C8 180°; C7-C8-C9-C10 -178°; C9-C10-C11-C12 147° | 0.00
2: C1-C2-O4-C5 180°; C2-O4-C5-C6 177°; C5-C6-C7-C8 179°; C7-C8-C9-C10 -179°; C9-C10-C11-C12 -82° | 1.38
3: C1-C2-O4-C5 -180°; C2-O4-C5-C6 -178°; C5-C6-C7-C8 176°; C7-C8-C9-C10 -51°; C9-C10-C11-C12 141° | 1.53
4: C1-C2-O4-C5 -179°; C2-O4-C5-C6 -176°; C5-C6-C7-C8 -177°; C7-C8-C9-C10 53°; C9-C10-C11-C12 162° | 1.87
5: C1-C2-O4-C5 179°; C2-O4-C5-C6 -4°; C5-C6-C7-C8 -180°; C7-C8-C9-C10 -178°; C9-C10-C11-C12 147° | 3.11

CN(N)[C@H]1C[C@H]2C[C@@H]([C@H](C#N)Oc3coc(S(C)(=O)=O)c3)[C@H]2S1:

1: C1-N2-N3-H27 39°; C1-N2-C4-C5 171°; C7-C8-C9-C10 -65°; C8-C9-O12-C13 -161°; C9-O12-C13-C14 -125° | 0.00
2: C1-N2-N3-H27 41°; C1-N2-C4-C5 171°; C7-C8-C9-C10 -64°; C8-C9-O12-C13 -160°; C9-O12-C13-C14 162° | 1.18
3: C1-N2-N3-H27 -150°; C1-N2-C4-C5 172°; C7-C8-C9-C10 -68°; C8-C9-O12-C13 -157°; C9-O12-C13-C14 154° | 3.40
4: C1-N2-N3-H27 -150°; C1-N2-C4-C5 172°; C7-C8-C9-C10 -70°; C8-C9-O12-C13 49°; C9-O12-C13-C14 -131° | 3.88
5: C1-N2-N3-H27 -160°; C1-N2-C4-C5 62°; C7-C8-C9-C10 -67°; C8-C9-O12-C13 -167°; C9-O12-C13-C14 -7° | 5.25

CN(N)[C@H]1C[C@@H]2C[C@H]([C@H](C#N)Oc3coc(S(C)(=O)=O)c3)[C@@H]2S1:

1: C1-N2-N3-H27 -74°; C1-N2-C4-C5 176°; C7-C8-C9-C10 94°; C8-C9-O12-C13 -158°; C9-O12-C13-C14 -6° | 0.00
2: C1-N2-N3-H27 -74°; C1-N2-C4-C5 173°; C7-C8-C9-C10 -175°; C8-C9-O12-C13 -168°; C9-O12-C13-C14 -6° | 0.25
3: C1-N2-N3-H27 -151°; C1-N2-C4-C5 174°; C7-C8-C9-C10 93°; C8-C9-O12-C13 -161°; C9-O12-C13-C14 -5° | 0.38
4: C1-N2-N3-H27 -74°; C1-N2-C4-C5 173°; C7-C8-C9-C10 -174°; C8-C9-O12-C13 -173°; C9-O12-C13-C14 -171° | 0.79
5: C1-N2-N3-H27 -80°; C1-N2-C4-C5 -177°; C7-C8-C9-C10 -172°; C8-C9-O12-C13 -168°; C9-O12-C13-C14 -6° | 3.17

C#C/C=N\OC(=O)CS(C)(=O)=O:

1: C3-N4-O5-C6 177°; N4-O5-C6-O7 1°; O5-C6-C8-S9 107°; C6-C8-S9-C10 67° | 0.00
2: C3-N4-O5-C6 172°; N4-O5-C6-O7 -1°; O5-C6-C8-S9 106°; C6-C8-S9-C10 67° | 0.01
3: C3-N4-O5-C6 -168°; N4-O5-C6-O7 -178°; O5-C6-C8-S9 91°; C6-C8-S9-C10 67° | 0.79